Enthalpies of isomers (computed, isolated molecules, 298.15 K):

**C12H14N2O3S (±0.012 eV)**

isomer: relative enthalpy (eV)
CC(=O)[C@H]1CCc2cncc(S)c2C[C@H]1[N+](=O)[O-]: 0.041
CC(=O)[C@H]1CCc2cncc(S)c2C[C@@H]1[N+](=O)[O-]: 0.000

**C5H8N2OSi (±0.008 eV)**

N#CC[C@H]1NC(=O)[C@@H]1[SiH3]: 0.000
N#CC[C@H]1NC(=O)[C@H]1[SiH3]: 0.038

**C9H5BrF3N (±0.03 eV)**

FC(F)(F)c1ccc2c(Br)c[nH]c2c1: 0.083
FC(F)(F)c1cccc2cc(Br)[nH]c12: 0.110
FC(F)(F)c1c[nH]c2cc(Br)ccc12: 0.000
FC(F)(F)c1cc2cccc(Br)c2[nH]1: 0.073

**C12H20ClN2PS (±0.012 eV)**

CP(C)[C@H]1[C@H](Sc2cc[nH]c2)[C@H](Cl)CC[C@H]1N: 0.000
CP(C)[C@H]1[C@@H](Sc2cc[nH]c2)[C@H](Cl)CC[C@H]1N: 0.026
CP(C)[C@H]1[C@H](Sc2cc[nH]c2)[C@@H](Cl)CC[C@@H]1N: 0.050
CP(C)[C@H]1[C@H](Sc2cc[nH]c2)[C@H](Cl)CC[C@@H]1N: 0.036

**C6H7NO3 (±0.02 eV)**

C#CCC(=O)OC(=O)CN: 1.285
CC(=O)Oc1ccc(O)[nH]1: 0.004
C=C[C@H](N=C=O)OC(C)=O: 0.034
O=[N+]([O-])/C=C/C=C/[C@H]1CO1: 4.681
NC(=O)[C@H]1C=C(C(=O)O)C1: 0.097
CO[C@H]1C(=O)OC[C@@H]1C#N: 0.558
O=C1C[C@H]([C@@H]2CO2)C(=O)N1: 0.000
C=C(C)C(=C=O)C[N+](=O)[O-]: 3.672

**C9H6N2S (±0.02 eV)**

C#Cc1nc2ccc(S)cc2[nH]1: 0.113
C#Cc1ccc2nc(S)[nH]c2c1: 0.000

**C9H15NO (±0.009 eV)**

C=C(/C=C\C(N)=O)C(C)(C)C: 0.145
C=C(/C=C/C(N)=O)C(C)(C)C: 0.000

**C13H17F4N3O (±0.013 eV)**

C[C@H](C[C@@H](F)Oc1cc(C(F)(F)F)cnn1)[C@H]1CCNC1: 0.025
C[C@H](C[C@H](F)Oc1cc(C(F)(F)F)cnn1)[C@H]1CCNC1: 0.013
C[C@H](C[C@H](F)Oc1cc(C(F)(F)F)cnn1)[C@@H]1CCNC1: 0.000
C[C@H](C[C@@H](F)Oc1cc(C(F)(F)F)cnn1)[C@@H]1CCNC1: 0.032